Acidities, computed (isolated molecules, 298.15 K, from a machine-learned potential, ±1.9 kJ/mol):

**CCCC#CCS**

{"ion_formed": "CCCC#CC[S-]", "atom": "S", "deprotonation_enthalpy_kj_per_mol": 1463.7}

**NNc1cccnc1**

{"ion_formed": "N[N-]c1cccnc1", "atom": "N", "deprotonation_enthalpy_kj_per_mol": 1494.0}
{"ion_formed": "[NH-]Nc1cccnc1", "atom": "N", "deprotonation_enthalpy_kj_per_mol": 1571.3}

**O=CC1CO1**

{"ion_formed": "O=C[C-]1CO1", "atom": "C", "deprotonation_enthalpy_kj_per_mol": 1574.6}

**NCCc1nnsn1**

{"ion_formed": "[NH-]CCc1nnsn1", "atom": "N", "deprotonation_enthalpy_kj_per_mol": 1613.6}

**CC(N)(O)CC(=O)O**

{"ion_formed": "CC(N)(O)CC(=O)[O-]", "atom": "O", "deprotonation_enthalpy_kj_per_mol": 1394.9}
{"ion_formed": "CC(N)(O)[CH-]C(=O)O", "atom": "C", "deprotonation_enthalpy_kj_per_mol": 1500.3}

**CC1(NO)CNCC1F**

{"ion_formed": "CC1(N[O-])CNCC1F", "atom": "O", "deprotonation_enthalpy_kj_per_mol": 1525.3}
{"ion_formed": "CC1([N-]O)CNCC1F", "atom": "N", "deprotonation_enthalpy_kj_per_mol": 1577.7}
{"ion_formed": "CC1(NO)C[N-]CC1F", "atom": "N", "deprotonation_enthalpy_kj_per_mol": 1587.3}

**CC(=O)N=CP(C)C**

{"ion_formed": "[CH2-]C(=O)N=CP(C)C", "atom": "C", "deprotonation_enthalpy_kj_per_mol": 1506.5}